Computed vibrations (isolated molecules, harmonic)

CC#C[C@H]1NC(=O)[C@@H]1Cl, C6H6ClNO

Vibrational wavenumbers, cm⁻¹: 13, 42, 79, 140, 168, 236, 276, 320, 390, 442, 462, 550, 629, 724, 811, 882, 944, 993, 1050, 1057, 1058, 1163, 1173, 1199, 1247, 1272, 1371, 1392, 1420, 1491, 1492, 1875, 2318, 3053, 3088, 3130, 3131, 3146, 3632
Zero-point energy: 2.967 eV
Entropy at 298.15 K (vibrations below 60 cm^-1 counted as 60): 412.6 J/(mol K)
Rotational constants (GHz): 2.252, 0.748, 0.609

C/N=C/Cc1ccco1, C7H9NO

Vibrational wavenumbers, cm⁻¹: 40, 55, 109, 205, 232, 287, 327, 378, 534, 610, 658, 730, 748, 818, 852, 877, 900, 939, 989, 1019, 1038, 1082, 1110, 1142, 1155, 1180, 1214, 1241, 1284, 1324, 1390, 1423, 1443, 1465, 1490, 1508, 1552, 1646, 1730, 2998, 3013, 3042, 3095, 3118, 3131, 3260, 3270, 3294
Zero-point energy: 4.026 eV
Entropy at 298.15 K (vibrations below 60 cm^-1 counted as 60): 388.9 J/(mol K)
Rotational constants (GHz): 4.553, 0.778, 0.760